Computed enthalpies of homolysis (gas phase, 298.15 K, machine-learned potential, ±3 kJ/mol)

CC#Cc1cccc(-c2ccc(N)cc2)c1

| bond | radicals formed | enthalpy of homolysis (kJ/mol) |
| --- | --- | --- |
| C-H | [CH2]C#Cc1cccc(-c2ccc(N)cc2)c1 + [H] (hydrogen atom) | 369 |
| N-H | CC#Cc1cccc(-c2ccc([NH])cc2)c1 + [H] (hydrogen atom) | 376 |
| C-N | CC#Cc1cccc(-c2cc[c]cc2)c1 + [NH2] (amino radical) | 437 |
| C-H | CC#Cc1cccc(-c2[c]cc(N)cc2)c1 + [H] (hydrogen atom) | 470 |
| C-H | CC#Cc1c[c]cc(-c2ccc(N)cc2)c1 + [H] (hydrogen atom) | 471 |
| C-H | CC#Cc1cc[c]c(-c2ccc(N)cc2)c1 + [H] (hydrogen atom) | 471 |
| C-H | CC#Cc1cccc(-c2c[c]c(N)cc2)c1 + [H] (hydrogen atom) | 473 |
| C-H | CC#Cc1[c]c(-c2ccc(N)cc2)ccc1 + [H] (hydrogen atom) | 475 |
| C-H | CC#Cc1[c]ccc(-c2ccc(N)cc2)c1 + [H] (hydrogen atom) | 477 |
| C-C | CC#Cc1c[c]ccc1 + Nc1cc[c]cc1 | 499 |
| C-C | [CH3] (methyl radical) + [C]#Cc1cccc(-c2ccc(N)cc2)c1 | 514 |
| C-C | [C]#CC + Nc1ccc(-c2c[c]ccc2)cc1 | 583 |

C=Cc1cc(NN)c(C=Nc2cccc(N(C)C)c2)c(Br)c1C

| bond | radicals formed | enthalpy of homolysis (kJ/mol) |
| --- | --- | --- |
| N-N | C=Cc1cc([NH])c(C=Nc2cccc(N(C)C)c2)c(Br)c1C + [NH2] (amino radical) | 238 |
| C-N | C=Cc1cc(NN)c(C=Nc2cccc([N]C)c2)c(Br)c1C + [CH3] (methyl radical) | 293 |
| N-H | C=Cc1cc(N[NH])c(C=Nc2cccc(N(C)C)c2)c(Br)c1C + [H] (hydrogen atom) | 326 |
| C-Br | C=Cc1cc(NN)c(C=Nc2cccc(N(C)C)c2)[c]c1C + [Br] (bromine atom) | 330 |
| N-H | C=Cc1cc([N]N)c(C=Nc2cccc(N(C)C)c2)c(Br)c1C + [H] (hydrogen atom) | 343 |
| C-H | [CH2]c1c(C=C)cc(NN)c(C=Nc2cccc(N(C)C)c2)c1Br + [H] (hydrogen atom) | 369 |
| C-N | C=Cc1c[c]c(C=Nc2cccc(N(C)C)c2)c(Br)c1C + [NH]N | 371 |
| C-H | [CH2]N(C)c1cccc(N=Cc2c(NN)cc(C=C)c(C)c2Br)c1 + [H] (hydrogen atom) | 377 |
| C-N | C=Cc1cc(NN)c(C=[N])c(Br)c1C + CN(C)c1c[c]ccc1 | 391 |
| C-N | C=Cc1cc(NN)c(C=Nc2c[c]ccc2)c(Br)c1C + C[N]C | 395 |
| C-H | C=Cc1cc(NN)c([C]=Nc2cccc(N(C)C)c2)c(Br)c1C + [H] (hydrogen atom) | 406 |
| C-H | C=[C]c1cc(NN)c(C=Nc2cccc(N(C)C)c2)c(Br)c1C + [H] (hydrogen atom) | 419 |
| C-C | C=Cc1[c]c(Br)c(C=Nc2cccc(N(C)C)c2)c(NN)c1 + [CH3] (methyl radical) | 427 |
| C-C | C=Cc1cc(NN)[c]c(Br)c1C + [CH]=Nc1cccc(N(C)C)c1 | 460 |
| C-H | [CH]=Cc1cc(NN)c(C=Nc2cccc(N(C)C)c2)c(Br)c1C + [H] (hydrogen atom) | 466 |
| C-H | C=Cc1cc(NN)c(C=Nc2cc[c]c(N(C)C)c2)c(Br)c1C + [H] (hydrogen atom) | 467 |
| C-H | C=Cc1cc(NN)c(C=Nc2c[c]cc(N(C)C)c2)c(Br)c1C + [H] (hydrogen atom) | 469 |
| C-H | C=Cc1[c]c(NN)c(C=Nc2cccc(N(C)C)c2)c(Br)c1C + [H] (hydrogen atom) | 471 |
| C-C | [CH]=C (vinyl radical) + Cc1[c]cc(NN)c(C=Nc2cccc(N(C)C)c2)c1Br | 472 |
| C-H | C=Cc1cc(NN)c(C=Nc2[c]c(N(C)C)ccc2)c(Br)c1C + [H] (hydrogen atom) | 472 |
| C-H | C=Cc1cc(NN)c(C=Nc2[c]ccc(N(C)C)c2)c(Br)c1C + [H] (hydrogen atom) | 476 |